Computed vibrations of NCOC(=O)n1nnnc1[C@@](S)(/C=N/O)C/C(=N\O)NOC(N)=O, C8H13N9O6S (gas phase, harmonic):

Harmonic vibrations (cm^-1): 10, 29, 46, 56, 71, 80, 82, 94, 101, 104, 122, 134, 140, 158, 176, 196, 207, 220, 238, 257, 267, 295, 325, 327, 333, 370, 386, 393, 401, 405, 430, 450, 455, 474, 486, 532, 540, 560, 594, 611, 647, 660, 693, 718, 762, 766, 779, 806, 826, 831, 848, 871, 903, 905, 936, 956, 958, 996, 998, 1016, 1018, 1074, 1099, 1119, 1126, 1128, 1157, 1197, 1221, 1256, 1278, 1290, 1326, 1343, 1352, 1362, 1378, 1403, 1408, 1413, 1429, 1435, 1457, 1490, 1523, 1534, 1604, 1692, 1695, 1718, 1819, 1824, 2711, 3099, 3120, 3142, 3158, 3193, 3466, 3532, 3578, 3631, 3708, 3840, 3841
Zero-point energy: 695 kJ/mol
Entropy at 298.15 K (vibrations below 60 cm^-1 counted as 60): 689.2 J/(mol K)
Rotational constants (GHz): 0.299, 0.212, 0.166